Computed bonds broken and formed (isolated molecules, 298.15 K, bond dissociation enthalpies in kcal/mol, machine-learned potential, ±0.5 kcal/mol):

CSCC(=O)CC1CC1 + bromine, BrBr → CSCC(=O)CBr + bromocyclopropane, BrC1CC1: ΔH -1.4 kcal/mol
  broken: C-C in CSCC(=O)CC1CC1 92.8, Br-Br in bromine, BrBr 46.0
  formed: C-Br in CSCC(=O)CBr 62.7, C-Br in bromocyclopropane, BrC1CC1 77.5

CSCC(=O)CN + bromine, BrBr → NBr + CSCC(=O)CBr: ΔH 11.6 kcal/mol
  broken: N-C in CSCC(=O)CN 80.4, Br-Br in bromine, BrBr 46.0
  formed: N-Br in NBr 52.1, C-Br in CSCC(=O)CBr 62.7

CSCC(=O)CNC(C)=O + methane, C → CCC(=O)CSC + acetamide, CC(N)=O: ΔH -0.6 kcal/mol
  broken: C-N in CSCC(=O)CNC(C)=O 90.7, C-H in methane, C 104.7
  formed: C-C in CCC(=O)CSC 84.4, N-H in acetamide, CC(N)=O 111.6